Conformers, calculated (gas phase, atoms numbered as in the SMILES, hydrogens last, from a machine-learned potential, ±0.1 kcal/mol):

C=C/C(C)=C/c1cccs1

{"conformer": "1", "shape": "C1-C2-C3-C4 -4°; C3-C5-C6-C7 30°", "delta_e_kcal_per_mol": 0.00}
{"conformer": "2", "shape": "C1-C2-C3-C4 145°; C3-C5-C6-C7 -28°", "delta_e_kcal_per_mol": 2.65}

C=C/C(C)=C\c1cccs1

{"conformer": "1", "shape": "C1-C2-C3-C4 10°; C3-C5-C6-C7 36°", "delta_e_kcal_per_mol": 0.00}
{"conformer": "2", "shape": "C1-C2-C3-C4 -116°; C3-C5-C6-C7 178°", "delta_e_kcal_per_mol": 3.52}
{"conformer": "3", "shape": "C1-C2-C3-C4 127°; C3-C5-C6-C7 -35°", "delta_e_kcal_per_mol": 4.55}

N#Cc1ccc(-c2ccco2)[nH]1

{"conformer": "1", "shape": "C5-C6-C7-C8 0°", "delta_e_kcal_per_mol": 0.00}
{"conformer": "2", "shape": "C5-C6-C7-C8 179°", "delta_e_kcal_per_mol": 1.20}

c1csc(-c2cccnc2-c2cccs2)c1

{"conformer": "1", "shape": "S3-C4-C5-C6 104°; N9-C10-C11-C12 165°", "delta_e_kcal_per_mol": 0.00}
{"conformer": "2", "shape": "S3-C4-C5-C6 112°; N9-C10-C11-C12 157°", "delta_e_kcal_per_mol": 0.10}

C#CNCc1cc(SC)nc(C(C)(C)CF)c1CCO

{"conformer": "1", "shape": "C2-N3-C4-C5 -63°; N3-C4-C5-C6 104°; C6-C7-S8-C9 -178°; N10-C11-C12-C13 3°; C11-C12-C15-F16 -51°", "delta_e_kcal_per_mol": 0.00}
{"conformer": "2", "shape": "C2-N3-C4-C5 175°; N3-C4-C5-C6 106°; C6-C7-S8-C9 -180°; N10-C11-C12-C13 -161°; C11-C12-C15-F16 -178°", "delta_e_kcal_per_mol": 0.36}
{"conformer": "3", "shape": "C2-N3-C4-C5 -73°; N3-C4-C5-C6 -14°; C6-C7-S8-C9 -178°; N10-C11-C12-C13 128°; C11-C12-C15-F16 -179°", "delta_e_kcal_per_mol": 0.61}
{"conformer": "4", "shape": "C2-N3-C4-C5 168°; N3-C4-C5-C6 -17°; C6-C7-S8-C9 -180°; N10-C11-C12-C13 15°; C11-C12-C15-F16 -46°", "delta_e_kcal_per_mol": 0.81}
{"conformer": "5", "shape": "C2-N3-C4-C5 179°; N3-C4-C5-C6 99°; C6-C7-S8-C9 -179°; N10-C11-C12-C13 139°; C11-C12-C15-F16 -68°", "delta_e_kcal_per_mol": 0.86}

N#C[C@@H]1SCCN(CCO)[C@@H]2[C@@H]1[C@H](Br)CC[C@H]2F

{"conformer": "1", "shape": "C6-N7-C8-C9 117°; N7-C8-C9-O10 -63°; C8-C9-O10-H28 63°; N7 on C11 equatorial; C3 on C12 equatorial; Br14 on C13 equatorial; F18 on C17 equatorial", "delta_e_kcal_per_mol": 0.00}
{"conformer": "2", "shape": "C6-N7-C8-C9 86°; N7-C8-C9-O10 -76°; C8-C9-O10-H28 168°; N7 on C11 equatorial; C3 on C12 equatorial; Br14 on C13 equatorial; F18 on C17 equatorial", "delta_e_kcal_per_mol": 2.79}
{"conformer": "3", "shape": "C6-N7-C8-C9 -87°; N7-C8-C9-O10 -62°; C8-C9-O10-H28 57°; N7 on C11 equatorial; C3 on C12 equatorial; Br14 on C13 equatorial; F18 on C17 equatorial", "delta_e_kcal_per_mol": 2.83}
{"conformer": "4", "shape": "C6-N7-C8-C9 96°; N7-C8-C9-O10 177°; C8-C9-O10-H28 175°; N7 on C11 equatorial; C3 on C12 equatorial; Br14 on C13 equatorial; F18 on C17 equatorial", "delta_e_kcal_per_mol": 3.22}
{"conformer": "5", "shape": "C6-N7-C8-C9 69°; N7-C8-C9-O10 -178°; C8-C9-O10-H28 -66°; N7 on C11 equatorial; C3 on C12 equatorial; Br14 on C13 equatorial; F18 on C17 equatorial", "delta_e_kcal_per_mol": 4.80}